Vibrations (calculated, isolated molecules, harmonic)

CN[C@@H]1CCCC[C@]1(/C=N\c1cccnn1)Cc1cc(S)ns1, C16H21N5S2

Harmonic vibrations (cm^-1): 21, 28, 41, 56, 73, 78, 90, 114, 118, 140, 166, 183, 220, 221, 224, 237, 260, 276, 294, 323, 342, 352, 376, 383, 398, 429, 438, 460, 485, 523, 558, 568, 596, 623, 638, 654, 672, 693, 716, 750, 763, 777, 810, 814, 818, 845, 850, 868, 879, 900, 914, 924, 937, 940, 947, 980, 1004, 1007, 1016, 1025, 1053, 1059, 1086, 1103, 1110, 1120, 1133, 1144, 1150, 1159, 1172, 1174, 1206, 1210, 1229, 1244, 1269, 1276, 1298, 1312, 1337, 1356, 1362, 1373, 1377, 1384, 1397, 1400, 1409, 1427, 1445, 1458, 1466, 1478, 1485, 1492, 1497, 1502, 1510, 1516, 1531, 1565, 1588, 1626, 1722, 2717, 2995, 3015, 3020, 3022, 3029, 3031, 3067, 3077, 3079, 3082, 3084, 3087, 3107, 3122, 3125, 3194, 3205, 3217, 3217, 3530
Zero-point energy: 224.5 kcal/mol
Entropy at 298.15 K (vibrations below 60 cm^-1 counted as 60): 640.1 J/(mol K)
Rotational constants (GHz): 0.287, 0.173, 0.121

FC[C@@H]1C[C@H]1c1ccncc1, C9H10FN

Harmonic vibrations (cm^-1): 48, 74, 124, 130, 234, 276, 314, 386, 405, 478, 562, 576, 677, 754, 774, 823, 873, 879, 903, 921, 949, 979, 1004, 1009, 1046, 1058, 1071, 1092, 1098, 1111, 1120, 1205, 1214, 1238, 1246, 1274, 1290, 1347, 1369, 1416, 1446, 1462, 1509, 1518, 1539, 1608, 1650, 3050, 3106, 3146, 3162, 3170, 3171, 3174, 3189, 3191, 3239
Zero-point energy: 108.2 kcal/mol
Entropy at 298.15 K (vibrations below 60 cm^-1 counted as 60): 406.1 J/(mol K)
Rotational constants (GHz): 3.346, 0.500, 0.476